Calculated conformers (gas phase, atoms numbered as in the SMILES, hydrogens last, ±0.4 kJ/mol)

NNc1ccccc1C(F)F:

conformer	shape	energy above the lowest (kJ/mol)
1	H12-N1-N2-C3 -79°; N1-N2-C3-C4 13°; C7-C8-C9-F10 -1°	0.0
2	H12-N1-N2-C3 -147°; N1-N2-C3-C4 9°; C7-C8-C9-F10 -119°	1.7
3	H12-N1-N2-C3 -36°; N1-N2-C3-C4 -27°; C7-C8-C9-F10 -2°	8.1
4	H12-N1-N2-C3 -30°; N1-N2-C3-C4 98°; C7-C8-C9-F10 17°	10.6
5	H12-N1-N2-C3 148°; N1-N2-C3-C4 138°; C7-C8-C9-F10 122°	13.8

19
NNc1ccccc1C(F)F conformer 1, 0.0 kJ/mol
N 1.5889 0.4251 2.4190
N 0.3478 0.3449 1.7586
C 0.2992 -0.0002 0.4056
C 1.3985 -0.5307 -0.2687
C 1.2937 -0.8942 -1.6079
C 0.1000 -0.7384 -2.2955
C -1.0066 -0.2289 -1.6235
C -0.9190 0.1330 -0.2880
C -2.1249 0.6055 0.4593
F -3.2214 0.6335 -0.3314
F -1.9391 1.8883 0.9156
H 1.8952 -0.5119 2.6414
H 2.2875 0.8480 1.8156
H -0.2145 1.1443 1.9966
H 2.3359 -0.6693 0.2481
H 2.1590 -1.3027 -2.1104
H 0.0224 -1.0194 -3.3350
H -1.9524 -0.1197 -2.1322
H -2.3500 -0.0071 1.3326

19
NNc1ccccc1C(F)F conformer 2, 1.7 kJ/mol
N -2.1069 1.8340 0.5277
N -1.6005 0.7215 -0.1831
C -0.3242 0.2867 0.2020
C 0.3220 0.7784 1.3349
C 1.5720 0.2859 1.6906
C 2.1974 -0.6945 0.9311
C 1.5490 -1.1987 -0.1898
C 0.2968 -0.7219 -0.5545
C -0.4425 -1.3138 -1.7101
F -0.6686 -0.3628 -2.6811
F 0.2622 -2.3034 -2.3036
H -3.1078 1.7269 0.5957
H -1.9081 2.6961 0.0334
H -1.6916 0.8052 -1.1842
H -0.1652 1.5380 1.9243
H 2.0596 0.6784 2.5719
H 3.1708 -1.0694 1.2096
H 2.0048 -1.9772 -0.7829
H -1.4195 -1.7094 -1.4323

19
NNc1ccccc1C(F)F conformer 3, 8.1 kJ/mol
N 0.5103 0.0664 -2.8727
N 0.4938 0.6996 -1.6193
C -0.0588 0.0768 -0.5105
C -1.0709 -0.8769 -0.6588
C -1.6710 -1.4495 0.4549
C -1.2776 -1.0915 1.7374
C -0.2599 -0.1586 1.8942
C 0.3541 0.4210 0.7914
C 1.5019 1.3633 0.9744
F 1.7701 1.5703 2.2847
F 1.2247 2.5880 0.4306
H 0.6626 -0.9307 -2.7619
H -0.3867 0.1989 -3.3194
H 1.3114 1.2631 -1.4764
H -1.4023 -1.1560 -1.6477
H -2.4558 -2.1790 0.3125
H -1.7465 -1.5355 2.6023
H 0.0780 0.1184 2.8812
H 2.4226 1.0119 0.5031

19
NNc1ccccc1C(F)F conformer 4, 10.6 kJ/mol
N 1.9780 1.1314 -1.4369
N 1.0014 1.5773 -0.4817
C 0.3718 0.5368 0.2541
C 0.7944 0.1978 1.5378
C 0.1644 -0.8219 2.2419
C -0.8876 -1.5205 1.6620
C -1.3236 -1.1797 0.3867
C -0.7070 -0.1507 -0.3155
C -1.2170 0.2770 -1.6565
F -2.4772 -0.1795 -1.8637
F -0.4508 -0.2518 -2.6639
H 2.4066 0.2721 -1.1045
H 1.4858 0.9005 -2.2885
H 1.4849 2.2013 0.1472
H 1.6232 0.7373 1.9783
H 0.5006 -1.0734 3.2376
H -1.3751 -2.3184 2.2026
H -2.1625 -1.6932 -0.0589
H -1.2104 1.3576 -1.7781

N#CC[C@@H]1C=C[C@@H](CO)C=C1:

conformer	shape	energy above the lowest (kJ/mol)
1	C2-C3-C4-C5 -176°; C6-C7-C8-O9 60°; C7-C8-O9-H20 51°	0.0
2	C2-C3-C4-C5 63°; C6-C7-C8-O9 61°; C7-C8-O9-H20 48°	1.6
3	C2-C3-C4-C5 -61°; C6-C7-C8-O9 -173°; C7-C8-O9-H20 -176°	1.6
4	C2-C3-C4-C5 -61°; C6-C7-C8-O9 -64°; C7-C8-O9-H20 173°	2.4
5	C2-C3-C4-C5 -61°; C6-C7-C8-O9 -174°; C7-C8-O9-H20 -79°	3.1

CON1CCO[C@H](S)C1:

conformer	shape	energy above the lowest (kJ/mol)
1	C1-O2-N3-C4 -122°; O6-C7-S8-H18 -68°; O2 on N3 equatorial; S8 on C7 equatorial	0.0
2	C1-O2-N3-C4 -122°; O6-C7-S8-H18 70°; O2 on N3 equatorial; S8 on C7 equatorial	2.3
3	C1-O2-N3-C4 122°; O6-C7-S8-H18 -67°; O2 on N3 axial; S8 on C7 equatorial	3.3
4	C1-O2-N3-C4 -123°; O6-C7-S8-H18 171°; O2 on N3 equatorial; S8 on C7 equatorial	8.6
5	C1-O2-N3-C4 121°; O6-C7-S8-H18 173°; O2 on N3 axial; S8 on C7 equatorial	11.7

CCc1cccc(NCC(=O)OC)c1:

conformer	shape	energy above the lowest (kJ/mol)
1	C1-C2-C3-C4 88°; C6-C7-N8-C9 -19°; C7-N8-C9-C10 -163°; N8-C9-C10-O11 12°; C9-C10-O12-C13 -178°	0.0
2	C1-C2-C3-C4 -90°; C6-C7-N8-C9 22°; C7-N8-C9-C10 159°; N8-C9-C10-O11 -13°; C9-C10-O12-C13 178°	0.0
3	C1-C2-C3-C4 -92°; C6-C7-N8-C9 162°; C7-N8-C9-C10 -162°; N8-C9-C10-O11 13°; C9-C10-O12-C13 -178°	0.0
4	C1-C2-C3-C4 -76°; C6-C7-N8-C9 -20°; C7-N8-C9-C10 -159°; N8-C9-C10-O11 12°; C9-C10-O12-C13 -178°	0.1

COc1ccc([C@@H]2CC[C@@H](CC#N)CC2)cc1:

conformer	shape	energy above the lowest (kJ/mol)
1	C1-O2-C3-C4 180°; C5-C6-C7-C8 -150°; C9-C10-C11-C12 -62°; C6 on C7 equatorial; C11 on C10 equatorial	0.0
2	C1-O2-C3-C4 179°; C5-C6-C7-C8 66°; C9-C10-C11-C12 -172°	27.6
3	C1-O2-C3-C4 -180°; C5-C6-C7-C8 -115°; C9-C10-C11-C12 -64°	28.0
4	C1-O2-C3-C4 179°; C5-C6-C7-C8 61°; C9-C10-C11-C12 60°	28.1
5	C1-O2-C3-C4 0°; C5-C6-C7-C8 -114°; C9-C10-C11-C12 -55°	28.1

C=Cc1cccc(CCOC(C)=O)c1:

conformer	shape	energy above the lowest (kJ/mol)
1	C1-C2-C3-C4 174°; C6-C7-C8-C9 -94°; C7-C8-C9-O10 -179°; C8-C9-O10-C11 82°; C9-O10-C11-C12 -180°	0.0
2	C1-C2-C3-C4 172°; C6-C7-C8-C9 84°; C7-C8-C9-O10 -180°; C8-C9-O10-C11 82°; C9-O10-C11-C12 -178°	0.3
3	C1-C2-C3-C4 8°; C6-C7-C8-C9 -83°; C7-C8-C9-O10 -179°; C8-C9-O10-C11 -82°; C9-O10-C11-C12 180°	0.4
4	C1-C2-C3-C4 179°; C6-C7-C8-C9 -89°; C7-C8-C9-O10 -179°; C8-C9-O10-C11 180°; C9-O10-C11-C12 179°	2.7